# Computed vibrations (isolated molecules, harmonic)

## C1C[C@H]2CSC[C@@H]3OCO[C@]23C1, C9H14O2S

Frequencies (harmonic, cm-1): 70, 108, 159, 182, 199, 244, 276, 308, 364, 412, 446, 489, 623, 639, 674, 746, 752, 767, 778, 806, 836, 852, 912, 932, 954, 996, 1004, 1018, 1040, 1067, 1074, 1119, 1130, 1141, 1162, 1176, 1202, 1230, 1242, 1245, 1252, 1261, 1275, 1298, 1308, 1334, 1338, 1361, 1370, 1389, 1399, 1427, 1455, 1471, 1483, 1493, 1518, 1560, 2981, 3009, 3031, 3041, 3052, 3056, 3065, 3078, 3098, 3099, 3103, 3110, 3117, 3124
Zero-point energy: 140.6 kcal/mol
Entropy at 298.15 K (vibrations below 60 cm^-1 counted as 60): 414.7 J/(mol K)
Rotational constants (GHz): 1.122, 0.925, 0.654

## C1C[C@H]2CSC[C@@H]3OCO[C@@]23C1, C9H14O2S

Frequencies (harmonic, cm-1): 123, 128, 160, 202, 209, 234, 248, 325, 350, 428, 482, 548, 569, 594, 656, 669, 703, 721, 758, 794, 876, 888, 911, 940, 947, 980, 996, 1014, 1035, 1043, 1073, 1112, 1133, 1142, 1154, 1195, 1198, 1211, 1217, 1239, 1248, 1256, 1270, 1295, 1298, 1328, 1354, 1370, 1412, 1421, 1444, 1473, 1490, 1492, 1500, 1506, 1519, 1549, 2989, 2996, 3039, 3061, 3067, 3069, 3074, 3078, 3093, 3112, 3122, 3123, 3136, 3138
Zero-point energy: 140.8 kcal/mol
Entropy at 298.15 K (vibrations below 60 cm^-1 counted as 60): 409.2 J/(mol K)
Rotational constants (GHz): 1.150, 0.878, 0.614

## Cc1ccc(CC(=O)Cc2ccc(N)cc2)cc1, C16H17NO

Frequencies (harmonic, cm-1): 22, 35, 36, 62, 62, 73, 96, 147, 179, 259, 273, 280, 308, 347, 370, 380, 400, 413, 416, 436, 471, 504, 521, 550, 625, 647, 650, 654, 713, 728, 754, 803, 809, 827, 829, 841, 852, 856, 872, 923, 949, 961, 970, 977, 987, 1012, 1034, 1041, 1064, 1087, 1114, 1135, 1145, 1192, 1199, 1205, 1217, 1227, 1244, 1267, 1291, 1303, 1314, 1330, 1344, 1355, 1358, 1416, 1446, 1466, 1472, 1476, 1497, 1502, 1553, 1559, 1623, 1633, 1657, 1663, 1674, 1759, 3036, 3038, 3053, 3102, 3107, 3111, 3123, 3161, 3166, 3167, 3167, 3178, 3183, 3184, 3187, 3562, 3663
Zero-point energy: 182.9 kcal/mol
Entropy at 298.15 K (vibrations below 60 cm^-1 counted as 60): 549.0 J/(mol K)
Rotational constants (GHz): 0.497, 0.455, 0.282